# Reaction enthalpies from bond strengths (calculated, isolated molecules, 298.15 K, bond dissociation enthalpies in kcal/mol, ±0.6 kcal/mol)

CC(=O)CNc1cccc(Cc2ccccc2)c1 + ammonia, N -> CC(=O)CNc1cccc(N)c1 + toluene, Cc1ccccc1; broken C-C in CC(=O)CNc1cccc(Cc2ccccc2)c1 90.9, N-H in ammonia, N 107.2; formed C-N in CC(=O)CNc1cccc(N)c1 103.9, C-H in toluene, Cc1ccccc1 89.5; ΔH 198.1 - 193.4 = 4.7 kcal/mol

CC(=O)CNc1cccc(N(C)C)c1 + hydrogen, [H][H] -> CC(=O)CNc1ccccc1 + dimethylamine, CNC; broken C-N in CC(=O)CNc1cccc(N(C)C)c1 94.1, H-H in hydrogen, [H][H] 104.1; formed C-H in CC(=O)CNc1ccccc1 112.2, N-H in dimethylamine, CNC 93.8; ΔH 198.2 - 206.0 = -7.8 kcal/mol